Calculated vibrations (isolated molecules, harmonic)

Clc1ccnc(Cl)c1, C5H3Cl2N:

Harmonic vibrations (cm^-1): 159, 202, 203, 379, 409, 438, 445, 576, 702, 734, 820, 844, 886, 988, 1002, 1104, 1122, 1180, 1254, 1303, 1398, 1488, 1599, 1611, 3191, 3228, 3235
Zero-point energy: 182.4 kJ/mol
Entropy at 298.15 K (vibrations below 60 cm^-1 counted as 60): 346.9 J/(mol K)
Rotational constants (GHz): 3.007, 0.872, 0.676

Clc1ccncc1, C5H4ClN:

Harmonic vibrations (cm^-1): 187, 296, 387, 416, 501, 671, 723, 737, 825, 870, 977, 1003, 1006, 1085, 1098, 1137, 1239, 1250, 1348, 1437, 1516, 1611, 1618, 3181, 3184, 3222, 3223
Zero-point energy: 207.8 kJ/mol
Entropy at 298.15 K (vibrations below 60 cm^-1 counted as 60): 311.8 J/(mol K)
Rotational constants (GHz): 6.071, 1.581, 1.254

Fc1cc(C2CC2)ccn1, C8H8FN:

Harmonic vibrations (cm^-1): 59, 144, 165, 231, 345, 359, 460, 479, 539, 571, 660, 737, 747, 797, 832, 845, 879, 905, 930, 972, 988, 1011, 1054, 1080, 1083, 1133, 1134, 1182, 1208, 1230, 1257, 1309, 1330, 1424, 1452, 1478, 1512, 1529, 1615, 1660, 3148, 3151, 3182, 3185, 3205, 3209, 3236, 3249
Zero-point energy: 376.2 kJ/mol
Entropy at 298.15 K (vibrations below 60 cm^-1 counted as 60): 374.1 J/(mol K)
Rotational constants (GHz): 2.627, 0.940, 0.732

Fc1cc(Cc2ccccc2)ccn1, C12H10FN:

Harmonic vibrations (cm^-1): 10, 25, 62, 186, 215, 228, 253, 334, 410, 452, 457, 472, 551, 568, 577, 629, 659, 712, 748, 751, 796, 824, 856, 860, 882, 928, 941, 973, 988, 992, 1007, 1011, 1019, 1050, 1100, 1134, 1169, 1173, 1194, 1200, 1232, 1275, 1316, 1316, 1334, 1348, 1365, 1450, 1480, 1490, 1520, 1534, 1620, 1634, 1653, 1658, 3042, 3088, 3170, 3171, 3186, 3188, 3197, 3204, 3209, 3209
Zero-point energy: 498.2 kJ/mol
Entropy at 298.15 K (vibrations below 60 cm^-1 counted as 60): 437.0 J/(mol K)
Rotational constants (GHz): 1.888, 0.331, 0.323

N#Cc1cc(C2CC2)ccn1, C9H8N2:

Harmonic vibrations (cm^-1): 62, 114, 118, 171, 212, 337, 368, 376, 481, 503, 532, 570, 650, 732, 753, 793, 834, 854, 878, 909, 932, 952, 996, 1007, 1056, 1082, 1085, 1127, 1132, 1174, 1208, 1227, 1260, 1286, 1318, 1421, 1437, 1479, 1506, 1521, 1603, 1647, 2288, 3149, 3152, 3179, 3181, 3198, 3199, 3237, 3250
Zero-point energy: 392.0 kJ/mol
Entropy at 298.15 K (vibrations below 60 cm^-1 counted as 60): 396.8 J/(mol K)
Rotational constants (GHz): 1.941, 0.787, 0.586